## Calculated proton affinities of OCCNc1cccc(C2CC2)c1 (isolated molecules, 298.15 K, from a machine-learned potential, ±0.02 eV)

ion formed: atom, proton affinity (eV)
OCC[NH2+]c1cccc(C2CC2)c1: N, 9.831